Reaction enthalpies from bond strengths, calculated (gas phase, 298.15 K, bond dissociation enthalpies in kJ/mol, ±2 kJ/mol)

SCCCCc1ccccc1 + BrBr -> BrCCCc1ccccc1 + SCBr: ΔH -22.2 kJ/mol
  broken: C-C in SCCCCc1ccccc1 348.9, Br-Br in BrBr 192.5
  formed: C-Br in BrCCCc1ccccc1 302.9, C-Br in SCBr 260.7

[N-]=[N+]=CCCCBr + N -> [N-]=[N+]=CN + CCCBr: ΔH 47.3 kJ/mol
  broken: C-C in [N-]=[N+]=CCCCBr 362.0, N-H in N 448.6
  formed: C-N in [N-]=[N+]=CN 337.4, C-H in CCCBr 425.9

[N-]=[N+]=CCCCC1CC1 + Br -> BrCC1CC1 + CCC=[N+]=[N-]: ΔH 15.9 kJ/mol
  broken: C-C in [N-]=[N+]=CCCCC1CC1 364.3, Br-H in Br 364.7
  formed: C-Br in BrCC1CC1 287.7, C-H in CCC=[N+]=[N-] 425.4

[N-]=[N+]=CCCCF + [H][H] -> CC=[N+]=[N-] + CCF: ΔH -41.2 kJ/mol
  broken: C-C in [N-]=[N+]=CCCCF 302.1, H-H in [H][H] 435.4
  formed: C-H in CC=[N+]=[N-] 348.1, C-H in CCF 430.6